Bonds broken and formed (computed, gas phase, 298.15 K, bond dissociation enthalpies in kJ/mol, ±2 kJ/mol)

O=C(O)c1cccnc1C(F)(F)F + water, O -> O=C(O)O + 2-trifluoromethylpyridine, FC(F)(F)c1ccccn1
Broken: C-C in O=C(O)c1cccnc1C(F)(F)F 421, O-H in water, O 496
Formed: C-O in O=C(O)O 465, C-H in 2-trifluoromethylpyridine, FC(F)(F)c1ccccn1 479
ΔH = 917 - 944 = -27 kJ/mol

O=C(O)c1cccnc1[N+](=O)[O-] + ammonia, N -> Nc1ncccc1C(=O)O + O=[NH+][O-]
Broken: C-N in O=C(O)c1cccnc1[N+](=O)[O-] 255, N-H in ammonia, N 449
Formed: C-N in Nc1ncccc1C(=O)O 462, N-H in O=[NH+][O-] 294
ΔH = 704 - 756 = -52 kJ/mol

O=C(O)c1ncccc1Br + chloromethane, CCl -> methane, C + O=C(O)c1nc(Cl)ccc1Br
Broken: H-C in O=C(O)c1ncccc1Br 458, C-Cl in chloromethane, CCl 350
Formed: H-C in methane, C 438, C-Cl in O=C(O)c1nc(Cl)ccc1Br 391
ΔH = 808 - 829 = -21 kJ/mol